Acidities, computed (gas phase, 298.15 K, machine-learned potential, ±2 kJ/mol)

C=CCOC=CCO:

ion formed     atom  deprotonation enthalpy (kJ/mol)
C=CCOC=CC[O-]  O     1563

C#Cc1cncc(S)c1:

ion formed         atom  deprotonation enthalpy (kJ/mol)
C#Cc1cncc([S-])c1  S     1382
[C-]#Cc1cncc(S)c1  C     1522

C=CCCC(=O)C=CF:

ion formed          atom  deprotonation enthalpy (kJ/mol)
C=CC[CH-]C(=O)C=CF  C     1484